Enthalpies of homolysis (computed, gas phase, 298.15 K, some bonds left out, machine-learned potential, ±0.4 kcal/mol):

**OCc1nncnc1F**

| bond | radicals formed | enthalpy of homolysis (kcal/mol) |
| --- | --- | --- |
| C-F | OCc1[c]ncnn1 + [F] (fluorine atom) | 123.4 |
| C-H | OCc1nn[c]nc1F + [H] (hydrogen atom) | 111.8 |
| O-H | [O]Cc1nncnc1F + [H] (hydrogen atom) | 108.2 |
| C-C | [CH2]O + Fc1[c]nncn1 | 99.4 |
| C-O | [OH] (hydroxyl radical) + [CH2]c1nncnc1F | 83.2 |
| C-H | O[CH]c1nncnc1F + [H] (hydrogen atom) | 78.4 |

**OCc1nncnc1OCC1CNC2SCCC2C1**

| bond | radicals formed | enthalpy of homolysis (kcal/mol) |
| --- | --- | --- |
| C-H | OCc1nn[c]nc1OCC1CNC2SCCC2C1 + [H] (hydrogen atom) | 109.4 |
| O-H | [O]Cc1nncnc1OCC1CNC2SCCC2C1 + [H] (hydrogen atom) | 107.9 |
| C-O | OCc1[c]ncnn1 + [O]CC1CNC2SCCC2C1 | 105.5 |
| C-H | OCc1nncnc1OCC1CNC2SC[CH]C2C1 + [H] (hydrogen atom) | 100.1 |
| C-H | OCc1nncnc1OCC1CNC2SCC[C]2C1 + [H] (hydrogen atom) | 100.0 |
| C-H | OCc1nncnc1OC[C]1CNC2SCCC2C1 + [H] (hydrogen atom) | 99.7 |
| C-C | [CH2]O + [c]1nncnc1OCC1CNC2SCCC2C1 | 98.9 |
| C-H | OCc1nncnc1OCC1[CH]C2CCSC2NC1 + [H] (hydrogen atom) | 98.8 |
| C-H | OCc1nncnc1O[CH]C1CNC2SCCC2C1 + [H] (hydrogen atom) | 97.2 |
| N-H | OCc1nncnc1OCC1C[N]C2SCCC2C1 + [H] (hydrogen atom) | 96.3 |
| C-H | OCc1nncnc1OCC1CN[C]2SCCC2C1 + [H] (hydrogen atom) | 91.7 |
| C-H | OCc1nncnc1OCC1[CH]NC2SCCC2C1 + [H] (hydrogen atom) | 91.7 |
| C-H | OCc1nncnc1OCC1CNC2S[CH]CC2C1 + [H] (hydrogen atom) | 89.8 |
| C-O | [OH] (hydroxyl radical) + [CH2]c1nncnc1OCC1CNC2SCCC2C1 | 83.4 |
| C-H | O[CH]c1nncnc1OCC1CNC2SCCC2C1 + [H] (hydrogen atom) | 79.7 |
| C-O | [O]c1ncnnc1CO + [CH2]C1CNC2SCCC2C1 | 77.1 |

**OCc1nncs1**

| bond | radicals formed | enthalpy of homolysis (kcal/mol) |
| --- | --- | --- |
| C-H | OCc1nn[c]s1 + [H] (hydrogen atom) | 114.0 |
| O-H | [O]Cc1nncs1 + [H] (hydrogen atom) | 106.2 |
| C-C | [CH2]O + [c]1nncs1 | 102.6 |
| C-H | O[CH]c1nncs1 + [H] (hydrogen atom) | 84.7 |
| C-O | [OH] (hydroxyl radical) + [CH2]c1nncs1 | 82.3 |

**OCc1nnon1**

| bond | radicals formed | enthalpy of homolysis (kcal/mol) |
| --- | --- | --- |
| C-C | [CH2]O + [c]1nnon1 | 110.9 |
| O-H | [O]Cc1nnon1 + [H] (hydrogen atom) | 107.4 |
| C-H | O[CH]c1nnon1 + [H] (hydrogen atom) | 83.2 |
| C-O | [OH] (hydroxyl radical) + [CH2]c1nnon1 | 82.9 |

**OCc1nnsn1**

| bond | radicals formed | enthalpy of homolysis (kcal/mol) |
| --- | --- | --- |
| O-H | [O]Cc1nnsn1 + [H] (hydrogen atom) | 107.5 |
| C-C | [CH2]O + [c]1nnsn1 | 105.1 |
| C-O | [OH] (hydroxyl radical) + [CH2]c1nnsn1 | 82.9 |
| C-H | O[CH]c1nnsn1 + [H] (hydrogen atom) | 81.1 |

**OCc1nsnc1F**

| bond | radicals formed | enthalpy of homolysis (kcal/mol) |
| --- | --- | --- |
| C-F | OCc1[c]nsn1 + [F] (fluorine atom) | 125.5 |
| O-H | [O]Cc1nsnc1F + [H] (hydrogen atom) | 107.2 |
| C-C | [CH2]O + Fc1[c]nsn1 | 102.7 |
| C-O | [OH] (hydroxyl radical) + [CH2]c1nsnc1F | 81.6 |
| C-H | O[CH]c1nsnc1F + [H] (hydrogen atom) | 79.7 |

**OCn1c(B(O)O)cnc1Cn1nnnc1CNc1cnccn1**

| bond | radicals formed | enthalpy of homolysis (kcal/mol) |
| --- | --- | --- |
| B-O | O[B]c1cnc(Cn2nnnc2CNc2cnccn2)n1CO + [OH] (hydroxyl radical) | 151.2 |
| C-B | OCn1[c]cnc1Cn1nnnc1CNc1cnccn1 + O[B]O | 129.1 |
| O-H | [O]B(O)c1cnc(Cn2nnnc2CNc2cnccn2)n1CO + [H] (hydrogen atom) | 118.6 |
| C-H | OCn1c(B(O)O)[c]nc1Cn1nnnc1CNc1cnccn1 + [H] (hydrogen atom) | 116.4 |
| C-H | OCn1c(B(O)O)cnc1Cn1nnnc1CNc1cn[c]cn1 + [H] (hydrogen atom) | 109.2 |
| C-C | OCn1c(B(O)O)cnc1Cn1[c]nnn1 + [CH2]Nc1cnccn1 | 109.1 |
| O-H | [O]Cn1c(B(O)O)cnc1Cn1nnnc1CNc1cnccn1 + [H] (hydrogen atom) | 108.4 |
| C-H | OCn1c(B(O)O)cnc1Cn1nnnc1CNc1cnc[c]n1 + [H] (hydrogen atom) | 107.4 |
| C-C | OCn1[c]ncc1B(O)O + [CH2]n1nnnc1CNc1cnccn1 | 107.3 |
| C-H | OCn1c(B(O)O)cnc1Cn1nnnc1CNc1[c]nccn1 + [H] (hydrogen atom) | 105.7 |
| C-N | [NH]Cc1nnnn1Cc1ncc(B(O)O)n1CO + [c]1cnccn1 | 103.6 |
| N-H | OCn1c(B(O)O)cnc1Cn1nnnc1C[N]c1cnccn1 + [H] (hydrogen atom) | 96.7 |
| C-H | O[CH]n1c(B(O)O)cnc1Cn1nnnc1CNc1cnccn1 + [H] (hydrogen atom) | 95.6 |
| C-O | [OH] (hydroxyl radical) + [CH2]n1c(B(O)O)cnc1Cn1nnnc1CNc1cnccn1 | 93.7 |
| C-H | OCn1c(B(O)O)cnc1[CH]n1nnnc1CNc1cnccn1 + [H] (hydrogen atom) | 91.8 |
| C-N | [CH2]O + OB(O)C1=CN=C(Cn2nnnc2CNc2cnccn2)[N]1 | 91.5 |
| C-H | OCn1c(B(O)O)cnc1Cn1nnnc1[CH]Nc1cnccn1 + [H] (hydrogen atom) | 91.2 |
| C-N | [CH2]c1ncc(B(O)O)n1CO + c1cnc(NCC2=NN=N[N]2)cn1 | 90.1 |
| C-N | [CH2]c1nnnn1Cc1ncc(B(O)O)n1CO + [NH]c1cnccn1 | 70.3 |

**OCn1ccnc1**

| bond | radicals formed | enthalpy of homolysis (kcal/mol) |
| --- | --- | --- |
| C-H | OCn1[c]cnc1 + [H] (hydrogen atom) | 120.2 |
| C-H | OCn1c[c]nc1 + [H] (hydrogen atom) | 117.4 |
| C-H | OCn1[c]ncc1 + [H] (hydrogen atom) | 116.6 |
| O-H | [O]Cn1ccnc1 + [H] (hydrogen atom) | 106.8 |
| C-H | O[CH]n1ccnc1 + [H] (hydrogen atom) | 94.9 |
| C-O | [OH] (hydroxyl radical) + [CH2]n1ccnc1 | 90.7 |
| C-N | [CH2]O + C1=CN=C[N]1 | 80.8 |